## Calculated reaction enthalpies from bond strengths (isolated molecules, 298.15 K, bond dissociation enthalpies in kJ/mol, from a machine-learned potential, ±2 kJ/mol)

CCC(N)(O)CCCO + methane (C) → CC(N)(O)CCCO + ethane (CC)
Broken: C-C in CCC(N)(O)CCCO 359.3, C-H in methane (C) 438.0
Formed: C-C in CC(N)(O)CCCO 359.6, C-H in ethane (CC) 422.8
ΔH = 797.3 - 782.4 = 14.9 kJ/mol

COC(N)(O)CCC#N + chlorine (ClCl) → COC(N)(O)C(Cl)CC#N + hydrogen chloride (Cl)
Broken: C-H in COC(N)(O)CCC#N 430.4, Cl-Cl in chlorine (ClCl) 242.0
Formed: C-Cl in COC(N)(O)C(Cl)CC#N 358.8, H-Cl in hydrogen chloride (Cl) 431.1
ΔH = 672.4 - 789.9 = -117.5 kJ/mol